Heats of reaction (computed, gas phase, 298.15 K, ±0.6 kcal/mol)

reaction,ΔH (kcal/mol),ΔG (kcal/mol)
C=Cc1scc(C)c1O + BrBr (bromine) = Cc1csc(C(Br)CBr)c1O,-26.3,-14.3
C=Cc1scc(C)c1O + O[N+](=O)[O-] (nitric acid) = C=Cc1sc([N+](=O)[O-])c(C)c1O + O (water),-26.5,-24.5
C=Cc1scnc1F + [H][H] (hydrogen) = CCc1scnc1F,-27.7,-19.3
C=Cc1scnc1F + O[N+](=O)[O-] (nitric acid) = C=Cc1sc([N+](=O)[O-])nc1F + O (water),-22.8,-21.6
C=Cc1snnc1F + O (water) = CC(O)c1snnc1F,-9.0,2.2
C=Cc1snnc1F + BrBr (bromine) = Fc1nnsc1C(Br)CBr,-23.4,-11.9
C=Cn1ccnn1 + O[N+](=O)[O-] (nitric acid) = C=Cn1cc([N+](=O)[O-])nn1 + O (water),-23.8,-22.7
C=Cn1ccnn1 + Br (hydrogen bromide) = CC(Br)n1ccnn1,-16.0,-5.4
C=Cn1cncc1SC + O[N+](=O)[O-] (nitric acid) = C=Cn1cnc([N+](=O)[O-])c1SC + O (water),-26.1,-24.5
C=Cn1cncc1SC + Cl (hydrogen chloride) = CSc1cncn1C(C)Cl,-12.6,-1.6
C=Cn1cnnc1 + Cl (hydrogen chloride) = ClCCn1cnnc1,-12.4,-1.7
C=Cn1cnnc1 + BrBr (bromine) = BrCC(Br)n1cnnc1,-24.0,-12.7
C=Cn1cnnn1 + O[N+](=O)[O-] (nitric acid) = C=Cn1nnnc1[N+](=O)[O-] + O (water),-15.9,-14.7
C=Cn1cnnn1 + Cl (hydrogen chloride) = CC(Cl)n1cnnn1,-14.2,-3.6
C=Cn1nnc(F)n1 + O (water) = OCCn1nnc(F)n1,-9.5,1.7
C=Cn1nnc(F)n1 + [H][H] (hydrogen) = CCn1nnc(F)n1,-31.2,-23.0